**Conformers, computed (gas phase, atoms numbered as in the SMILES, hydrogens last, ±0.1 kcal/mol)**

C#CCC[C@@H](O)[C@@H](O)[S@](C)=O

conformer  shape                                                                                                                      ΔE (kcal/mol)
1          C2-C3-C4-C5 -61°; C3-C4-C5-O6 76°; C4-C5-O6-H18 -47°; C4-C5-C7-O8 70°; C5-C7-O8-H20 156°; hydrogen bond O8-H···O11 1.92 Å  0.00
2          C2-C3-C4-C5 55°; C3-C4-C5-O6 -76°; C4-C5-O6-H18 49°; C4-C5-C7-O8 63°; C5-C7-O8-H20 155°; hydrogen bond O8-H···O11 1.92 Å   0.26
3          C2-C3-C4-C5 63°; C3-C4-C5-O6 61°; C4-C5-O6-H18 56°; C4-C5-C7-O8 67°; C5-C7-O8-H20 156°; hydrogen bond O8-H···O11 1.93 Å    1.56
4          C2-C3-C4-C5 -42°; C3-C4-C5-O6 178°; C4-C5-O6-H18 177°; C4-C5-C7-O8 55°; C5-C7-O8-H20 40°; hydrogen bond O6-H···O11 1.87 Å  2.22

CP(C)c1cnco1

conformer  shape              ΔE (kcal/mol)
1          C1-P2-C4-C5 -128°  0.00
2          C1-P2-C4-C5 51°    2.26

CC(=O)N1c2cnsc2CC[C@@]1(Cl)C#N

conformer  shape             ΔE (kcal/mol)
1          C1-C2-N4-C5 164°  0.00
2          C1-C2-N4-C5 -38°  1.72
3          C1-C2-N4-C5 0°    1.81
4          C1-C2-N4-C5 179°  2.08
5          C1-C2-N4-C5 39°   4.04

O=C(O)N(O)c1cccs1

conformer  shape                                                                                                      ΔE (kcal/mol)
1          O1-C2-O3-H11 -1°; O1-C2-N4-O5 10°; C2-N4-O5-H12 -5°; C2-N4-C6-C7 73°; hydrogen bond O5-H···O1 1.94 Å       0.00
2          O1-C2-O3-H11 0°; O1-C2-N4-O5 -1°; C2-N4-O5-H12 0°; C2-N4-C6-C7 178°; hydrogen bond O5-H···O1 1.93 Å        0.14
3          O1-C2-O3-H11 0°; O1-C2-N4-O5 170°; C2-N4-O5-H12 93°; C2-N4-C6-C7 169°                                      0.60
4          O1-C2-O3-H11 -1°; O1-C2-N4-O5 168°; C2-N4-O5-H12 93°; C2-N4-C6-C7 -18°                                     1.06
5          O1-C2-O3-H11 -174°; O1-C2-N4-O5 171°; C2-N4-O5-H12 119°; C2-N4-C6-C7 157°; hydrogen bond O3-H···O5 1.95 Å  1.46

C=Cc1cncnc1SCc1ncc[nH]1

conformer  shape                                                                                                         ΔE (kcal/mol)
1          C1-C2-C3-C4 36°; N7-C8-S9-C10 11°; C8-S9-C10-C11 -86°; S9-C10-C11-N12 -105°; hydrogen bond N15-H···N7 2.17 Å  0.00
2          C1-C2-C3-C4 -35°; N7-C8-S9-C10 3°; C8-S9-C10-C11 -82°; S9-C10-C11-N12 -103°; hydrogen bond N15-H···N7 2.18 Å  0.11

C/C(=C\[N+](=O)[O-])[C@@H]1CO1

conformer  shape                                ΔE (kcal/mol)
1          C2-C3-N4-O5 173°; C1-C2-C7-C8 -106°  0.00
2          C2-C3-N4-O5 -166°; C1-C2-C7-C8 135°  2.36